Calculated forces (±0.009 eV/Å), one bond to hydrogen stretched or pressed. Atoms in the order of the SMILES, hydrogens last

molecule,bond,relaxed length (Å),length (Å),"force on H, away from its neighbour (eV/Å)",energy above the relaxed shape (eV)
C=CO[C@@H](N)C=C,C7–H16,1.08,1.19,-2.82,0.17
COCC(=O)/C=C\[C@@H](O)CCO,O9–H21,0.96,1.25,-5.53,1.12
CP(C)[C@@H]1O[C@H]1C(N)=O,C4–H16,1.09,1.31,-3.94,0.53
CC[C@@H]1CC[C@@H](O)C1,C2–H13,1.10,1.31,-3.76,0.51